Vibrations of FC(F)(F)Oc1ccncc1Cl, C6H3ClF3NO (calculated, isolated molecules, harmonic)

Frequencies (harmonic, cm-1): 32, 73, 130, 162, 196, 258, 330, 412, 424, 447, 453, 546, 574, 628, 636, 716, 742, 750, 834, 834, 939, 958, 990, 1070, 1135, 1213, 1226, 1242, 1260, 1291, 1312, 1344, 1435, 1527, 1619, 1625, 3190, 3193, 3245
Zero-point energy: 55.7 kcal/mol
Entropy at 298.15 K (vibrations below 60 cm^-1 counted as 60): 415.0 J/(mol K)
Rotational constants (GHz): 1.257, 0.621, 0.448